Enthalpies of isomers (calculated, isolated molecules, 298.15 K)

C15H26FN3O4 (±1 kcal/mol):

isomer: relative enthalpy (kcal/mol)
CO[C@@]1([C@@](O)(/C=N/O)C2CCCCC2)CNCN[C@H]1C(=O)CF: 57.3
O=C(N[C@@H]1CN[C@@]2(F)[C@@H]1C[C@@H](CO)[C@H]2NO)[C@H]1CCCCOC1: 19.3
O=C[C@@H]1[C@@H](C(=O)O)CCCN1CN[C@@H](CCO)[C@@]1(F)CCNC1: 0.0

C6H11FN2O2S (±0.2 kcal/mol):

O=[N+]([O-])[C@@H]1CNC[C@H](SCF)C1: 0.8
O=[N+]([O-])[C@@H]1CNC[C@@H](SCF)C1: 0.0

C6H8O4 (±0.2 kcal/mol):

O=C(O)C[C@@H]1O[C@@H]1[C@H]1CO1: 0.5
O=C(O)C[C@@H]1O[C@@H]1[C@@H]1CO1: 0.3
O=C(O)C[C@@H]1O[C@H]1[C@H]1CO1: 0.2
O=C(O)C[C@@H]1O[C@H]1[C@@H]1CO1: 0.0